Vibrations of N#C[C@H]1CC[C@H](Cl)C[C@@]1(O)C(N)=O, C8H11ClN2O2 (computed, isolated molecules, harmonic)

Vibrational wavenumbers, cm⁻¹: 53, 77, 108, 109, 158, 212, 238, 260, 291, 301, 314, 349, 375, 390, 449, 450, 482, 532, 543, 572, 598, 667, 707, 773, 800, 863, 876, 927, 964, 1010, 1036, 1088, 1093, 1098, 1123, 1135, 1153, 1203, 1250, 1266, 1292, 1325, 1331, 1336, 1367, 1380, 1399, 1403, 1415, 1489, 1495, 1504, 1604, 1759, 2287, 3039, 3040, 3053, 3072, 3106, 3109, 3130, 3143, 3606, 3748, 3770
Zero-point energy: 120.2 kcal/mol
Entropy at 298.15 K (vibrations below 60 cm^-1 counted as 60): 463.6 J/(mol K)
Rotational constants (GHz): 1.142, 0.507, 0.440